**Reaction energies, computed (isolated molecules, 298.15 K, machine-learned potential, ±2 kJ/mol)**

{"reaction": "CC=C[N+](=O)[O-] + methylamine (CN) -> NCC=C[N+](=O)[O-] + methane (C)", "reaction_enthalpy_kj_per_mol": -17, "gibbs_energy_of_reaction_kj_per_mol": -8}
{"reaction": "NCCC(Br)[N+](=O)[O-] -> NCC=C[N+](=O)[O-] + hydrogen bromide (Br)", "reaction_enthalpy_kj_per_mol": 56, "gibbs_energy_of_reaction_kj_per_mol": 11}
{"reaction": "Nc1ccc(C(Br)CBr)cc1 -> Nc1ccc(C=CBr)cc1 + hydrogen bromide (Br)", "reaction_enthalpy_kj_per_mol": 69, "gibbs_energy_of_reaction_kj_per_mol": 22}
{"reaction": "Nc1ccc(C(O)CBr)cc1 -> Nc1ccc(C=CBr)cc1 + water (O)", "reaction_enthalpy_kj_per_mol": 46, "gibbs_energy_of_reaction_kj_per_mol": -3}